**Calculated bond dissociation enthalpy by substituent (isolated molecules, 298.15 K, ±2 kJ/mol)**

substituent: molecule | product | bond dissociation enthalpy (kJ/mol)
carbamoyl: NC(=O)c1ccc(C=O)[nH]1 | NC(=O)c1[c]cc(C=O)[nH]1 + [H] | 497
phenyl: O=Cc1ccc(-c2ccccc2)[nH]1 | O=Cc1c[c]c(-c2ccccc2)[nH]1 + [H] | 499
aminomethyl: NCc1ccc(C=O)[nH]1 | NCc1[c]cc(C=O)[nH]1 + [H] | 500
benzyl: O=Cc1ccc(Cc2ccccc2)[nH]1 | O=Cc1c[c]c(Cc2ccccc2)[nH]1 + [H] | 500
methyl: Cc1ccc(C=O)[nH]1 | Cc1[c]cc(C=O)[nH]1 + [H] | 500
H: O=Cc1ccc[nH]1 | O=Cc1c[c]c[nH]1 + [H] | 501
acetamido: CC(=O)Nc1ccc(C=O)[nH]1 | CC(=O)Nc1[c]cc(C=O)[nH]1 + [H] | 502
methoxy: COc1ccc(C=O)[nH]1 | COc1[c]cc(C=O)[nH]1 + [H] | 502
mercapto: O=Cc1ccc(S)[nH]1 | O=Cc1c[c]c(S)[nH]1 + [H] | 503
hydroxy: O=Cc1ccc(O)[nH]1 | O=Cc1c[c]c(O)[nH]1 + [H] | 503
bromo: O=Cc1ccc(Br)[nH]1 | O=Cc1c[c]c(Br)[nH]1 + [H] | 505
fluoro: O=Cc1ccc(F)[nH]1 | O=Cc1c[c]c(F)[nH]1 + [H] | 508

tert-butyl: CC(C)(C)c1ccc2nc(CN)[nH]c2c1 | CC(C)(C)c1[c]c2[nH]c(CN)nc2cc1 + [H] | 469
carbamoyl: NCc1nc2ccc(C(N)=O)cc2[nH]1 | NCc1nc2ccc(C(N)=O)[c]c2[nH]1 + [H] | 471
dimethylamino: CN(C)c1ccc2nc(CN)[nH]c2c1 | CN(C)c1[c]c2[nH]c(CN)nc2cc1 + [H] | 471
isopropyl: CC(C)c1ccc2nc(CN)[nH]c2c1 | CC(C)c1[c]c2[nH]c(CN)nc2cc1 + [H] | 472
cyclopropyl: NCc1nc2ccc(C3CC3)cc2[nH]1 | NCc1nc2ccc(C3CC3)[c]c2[nH]1 + [H] | 473
methylthio: CSc1ccc2nc(CN)[nH]c2c1 | CSc1[c]c2[nH]c(CN)nc2cc1 + [H] | 473
vinyl: C=Cc1ccc2nc(CN)[nH]c2c1 | C=Cc1[c]c2[nH]c(CN)nc2cc1 + [H] | 474
ethyl: CCc1ccc2nc(CN)[nH]c2c1 | CCc1[c]c2[nH]c(CN)nc2cc1 + [H] | 474
methyl: Cc1ccc2nc(CN)[nH]c2c1 | Cc1[c]c2[nH]c(CN)nc2cc1 + [H] | 474
H: NCc1nc2ccccc2[nH]1 | NCc1nc2ccc[c]c2[nH]1 + [H] | 474
acetoxy: CC(=O)Oc1ccc2nc(CN)[nH]c2c1 | CC(=O)Oc1[c]c2[nH]c(CN)nc2cc1 + [H] | 476
amino: NCc1nc2ccc(N)cc2[nH]1 | NCc1nc2ccc(N)[c]c2[nH]1 + [H] | 477
hydroxy: NCc1nc2ccc(O)cc2[nH]1 | NCc1nc2ccc(O)[c]c2[nH]1 + [H] | 479
carboxy: NCc1nc2ccc(C(=O)O)cc2[nH]1 | NCc1nc2ccc(C(=O)O)[c]c2[nH]1 + [H] | 479
bromo: NCc1nc2ccc(Br)cc2[nH]1 | NCc1nc2ccc(Br)[c]c2[nH]1 + [H] | 480
ethynyl: C#Cc1ccc2nc(CN)[nH]c2c1 | C#Cc1[c]c2[nH]c(CN)nc2cc1 + [H] | 480
trifluoromethyl: NCc1nc2ccc(C(F)(F)F)cc2[nH]1 | NCc1nc2ccc(C(F)(F)F)[c]c2[nH]1 + [H] | 481
chloro: NCc1nc2ccc(Cl)cc2[nH]1 | NCc1nc2ccc(Cl)[c]c2[nH]1 + [H] | 482
methylsulfonyl: CS(=O)(=O)c1ccc2nc(CN)[nH]c2c1 | CS(=O)(=O)c1[c]c2[nH]c(CN)nc2cc1 + [H] | 483
nitro: NCc1nc2ccc([N+](=O)[O-])cc2[nH]1 | NCc1nc2ccc([N+](=O)[O-])[c]c2[nH]1 + [H] | 486